## Calculated torsional profiles of O=C(O)C1=C[C@@H]1F (isolated molecules, the rest relaxed at each angle, atoms numbered as in the SMILES, hydrogens last, ±0.004 eV)

| O1-C2-C4-C5 angle (degrees) | relative energy (eV) |
| --- | --- |
| 0 | 0.001 |
| 15 | 0.008 |
| 30 | 0.022 |
| 45 | 0.040 |
| 60 | 0.060 |
| 75 | 0.077 |
| 90 | 0.082 |
| 105 | 0.070 |
| 120 | 0.050 |
| 135 | 0.032 |
| 150 | 0.018 |
| 165 | 0.010 |
| 180 | 0.008 |
| 195 | 0.012 |
| 210 | 0.020 |
| 225 | 0.032 |
| 240 | 0.048 |
| 255 | 0.064 |
| 270 | 0.069 |
| 285 | 0.057 |
| 300 | 0.039 |
| 315 | 0.021 |
| 330 | 0.007 |
| 345 | 0.000 |